Computed positions (Å) and forces (kJ/mol/Å, ±0.9), distorted molecules. Atoms in the order of the SMILES, hydrogens last

C=C(/C=C\C(C)C)OC(F)(F)F

Energy above the relaxed shape: 45.3 kJ/mol

atom x y z Fx Fy Fz
C1 -2.352 -0.633 -1.954 -46.0 19.6 -77.2
C2 -1.357 -0.408 -1.086 -86.6 291.3 -155.0
C3 -0.831 -1.364 -0.218 15.7 -158.3 75.8
C4 0.217 -1.314 0.600 44.2 51.7 20.4
C5 1.172 -0.203 0.896 -23.2 134.1 -122.3
C6 0.696 0.621 2.058 168.5 56.4 249.2
C7 2.555 -0.709 1.129 178.2 -132.2 -55.9
O8 -0.793 0.889 -0.933 -28.5 -81.3 10.8
C9 -1.158 1.920 -1.735 180.2 -164.9 -62.1
F10 -0.893 1.662 -3.032 -20.3 -7.7 7.0
F11 -0.407 2.914 -1.387 75.6 130.3 42.9
F12 -2.387 2.261 -1.637 -210.5 43.1 18.1
H13 -2.814 0.107 -2.655 66.7 -84.0 94.4
H14 -2.683 -1.660 -2.003 -20.0 5.5 -9.2
H15 -1.400 -2.289 -0.238 13.0 5.9 0.3
H16 0.392 -2.189 1.178 11.8 -68.5 42.0
H17 1.223 0.508 0.048 -10.1 -57.7 22.5
H18 1.440 1.462 2.318 -84.3 -118.7 -54.6
H19 -0.240 1.113 1.926 -77.5 1.9 -23.0
H20 0.679 -0.013 2.998 -25.7 62.5 -91.4
H21 2.626 -1.393 1.981 -23.3 8.0 12.4
H22 2.926 -1.334 0.259 -40.6 78.5 74.3
H23 3.314 0.074 1.315 -57.3 -15.7 -19.6

NC(=O)CSSCC(N)=O

Energy above the relaxed shape: 32.3 kJ/mol

atom x y z Fx Fy Fz
N1 1.860 -0.318 0.425 129.1 -182.0 -69.1
C2 1.073 -0.069 1.455 -252.2 -267.7 169.6
O3 0.639 -0.975 2.238 137.0 229.5 -156.5
C4 0.546 1.333 1.561 -17.6 25.8 80.5
S5 0.260 2.272 0.069 -7.7 13.4 -53.5
S6 -1.510 1.584 -0.683 -15.0 46.2 56.8
C7 -1.078 0.297 -1.832 39.9 -32.9 -28.7
C8 -0.653 -1.044 -1.263 -15.3 -165.9 93.3
N9 -1.310 -1.494 -0.127 -25.0 210.9 -218.2
O10 0.171 -1.758 -1.822 -23.6 77.5 0.1
H11 2.126 -1.281 0.163 -46.3 90.5 63.8
H12 1.974 0.334 -0.306 5.4 83.4 -48.8
H13 1.286 1.923 2.083 33.7 29.6 19.3
H14 -0.346 1.363 2.190 11.3 -27.2 -14.9
H15 -2.001 0.154 -2.403 18.9 -3.6 -12.0
H16 -0.269 0.645 -2.479 -28.7 -12.7 -6.0
H17 -0.924 -2.242 0.351 81.2 -140.5 84.0
H18 -1.794 -0.811 0.408 -24.8 25.4 40.4

N#CC[C@@](N)(C#N)CN

Energy above the relaxed shape: 171.4 kJ/mol

atom x y z Fx Fy Fz
N1 -0.443 -2.816 1.485 -69.7 61.9 -57.5
C2 -0.990 -1.952 0.922 87.3 27.7 13.1
C3 -1.483 -0.667 0.251 188.4 -331.7 130.6
C4 -0.350 0.361 0.134 98.7 -339.7 49.7
N5 -0.940 1.407 -0.531 424.3 226.8 -511.8
C6 0.288 0.729 1.428 -361.3 -247.0 -601.5
N7 0.753 1.084 2.363 314.6 227.6 603.6
C8 0.882 -0.405 -0.711 -470.7 378.1 -231.2
N9 1.761 0.664 -1.005 357.1 16.9 16.3
H10 -2.183 -0.396 0.961 -182.5 120.1 92.6
H11 -1.946 -1.043 -0.654 13.5 86.5 -41.2
H12 -0.073 1.964 -1.041 -271.2 -152.4 145.5
H13 -1.460 2.070 -0.064 -109.8 121.2 162.3
H14 0.338 -0.583 -1.705 77.0 -57.7 137.3
H15 1.189 -1.232 -0.189 79.3 -191.3 111.7
H16 2.354 0.850 -0.141 -73.9 -12.6 -150.6
H17 2.439 0.364 -1.766 -101.3 65.7 131.0

CN(C)/C=C/C=C\C=C\C1CC1

Energy above the relaxed shape: 50.1 kJ/mol

atom x y z Fx Fy Fz
C1 1.614 -2.482 3.860 -108.3 -46.0 75.8
N2 0.984 -1.406 3.115 0.3 -88.9 112.0
C3 1.881 -0.320 2.887 34.9 -23.1 -222.9
C4 0.088 -1.805 2.142 122.7 190.2 0.5
C5 -0.128 -1.090 1.017 -135.6 -144.3 -44.8
C6 -1.167 -1.559 0.112 0.7 131.7 -149.5
C7 -1.525 -1.006 -1.102 108.0 42.1 168.0
C8 -0.941 0.189 -1.680 135.7 27.7 43.7
C9 -1.268 0.700 -2.884 56.0 34.5 89.7
C10 -0.679 1.929 -3.512 -75.5 -243.9 2.7
C11 0.027 2.922 -2.696 192.3 108.8 -132.4
C12 -1.327 3.215 -3.232 36.1 226.9 -261.2
H13 2.019 -2.102 4.814 -11.5 -14.7 -45.1
H14 0.834 -3.241 4.099 52.6 47.8 -5.6
H15 2.389 -3.000 3.306 36.2 1.8 -21.1
H16 2.534 -0.572 1.990 -14.9 30.5 97.5
H17 2.467 -0.085 3.755 21.9 -12.8 32.5
H18 1.347 0.560 2.572 -35.1 40.2 9.8
H19 -0.480 -2.663 2.379 -41.3 -78.0 13.4
H20 0.417 -0.222 0.764 52.8 63.5 -6.4
H21 -1.736 -2.410 0.407 -19.4 -58.5 31.7
H22 -2.319 -1.432 -1.641 -88.9 -64.6 -56.3
H23 -0.087 0.635 -1.104 -87.4 -25.2 -61.1
H24 -2.064 0.194 -3.379 -50.4 -15.0 -67.7
H25 -0.347 1.727 -4.519 13.7 32.0 -12.5
H26 0.103 2.755 -1.662 18.9 -15.7 102.4
H27 0.920 3.398 -3.191 -111.8 -41.1 78.0
H28 -1.421 3.943 -4.097 19.9 -91.4 121.5
H29 -2.116 3.275 -2.562 -123.1 -14.4 107.5

Cl/C=C/C=C\C1CC1

Energy above the relaxed shape: 145.0 kJ/mol

atom x y z Fx Fy Fz
Cl1 -0.779 -4.328 -1.820 -39.9 232.4 278.4
C2 -1.038 -2.922 -0.098 43.8 -78.4 -148.0
C3 -0.459 -1.719 -0.058 15.7 -82.5 -102.2
C4 -0.639 -0.818 1.065 -14.8 0.0 25.5
C5 -0.049 0.385 1.159 5.0 -4.4 -12.2
C6 0.879 0.945 0.141 3.9 -0.1 1.5
C7 0.336 1.467 -1.166 2.0 2.5 0.4
C8 0.866 2.421 -0.133 -4.7 -2.9 -0.6
H9 -1.671 -3.307 0.687 -8.7 -68.7 -45.4
H10 0.163 -1.399 -0.883 1.4 5.5 2.0
H11 -1.289 -1.150 1.866 0.0 0.3 0.3
H12 -0.245 0.987 2.039 -1.6 -3.8 -0.7
H13 1.847 0.463 0.083 -2.0 0.1 1.0
H14 0.923 1.308 -2.058 -0.3 -1.1 0.6
H15 -0.733 1.420 -1.304 -1.3 0.4 -0.6
H16 1.806 2.913 -0.328 1.4 0.2 -0.1
H17 0.144 3.011 0.412 0.0 0.5 0.1

CS[C@@H]1O[C@@H]1CCO

Energy above the relaxed shape: 22.2 kJ/mol

atom x y z Fx Fy Fz
C1 -1.075 1.534 2.671 0.1 0.6 1.2
S2 -1.583 0.770 1.118 0.5 -0.4 -0.1
C3 -0.388 -0.531 1.095 -2.9 1.0 0.5
O4 0.944 -0.240 0.648 5.9 2.6 -3.4
C5 0.107 -1.098 -0.160 -1.6 -2.7 0.7
C6 -0.254 -0.586 -1.525 6.7 6.5 6.3
C7 0.991 -0.431 -2.389 -42.2 -49.5 -99.0
O8 1.787 0.662 -2.078 46.9 44.9 422.6
H9 -0.060 1.912 2.590 -0.6 -0.1 0.0
H10 -1.150 0.824 3.491 -0.1 0.2 0.1
H11 -1.755 2.362 2.855 0.1 -0.5 -0.6
H12 -0.406 -1.165 1.976 1.1 0.6 -0.4
H13 0.428 -2.135 -0.127 -0.6 0.8 -0.3
H14 -0.935 -1.303 -1.989 4.2 2.6 -0.4
H15 -0.759 0.375 -1.455 -2.6 2.3 1.0
H16 0.703 -0.234 -3.421 -22.7 -33.0 -9.5
H17 1.569 -1.362 -2.379 0.0 -6.0 4.5
H18 1.832 0.649 -1.022 7.6 30.1 -323.0

CC(=O)OC[C@@H](Br)OC(F)(F)F

Energy above the relaxed shape: 143.2 kJ/mol

atom x y z Fx Fy Fz
C1 -2.314 1.601 -0.015 -5.2 -10.4 -126.8
C2 -1.058 1.051 -0.697 70.1 117.7 -222.0
O3 -0.940 0.623 -1.875 -29.6 103.1 430.2
O4 0.066 1.336 0.148 -380.3 -38.3 -135.8
C5 1.213 0.921 -0.430 329.5 -207.2 75.4
C6 1.277 -0.684 -0.422 721.7 531.4 565.0
Br7 3.030 -1.252 -1.130 -60.0 24.5 -5.9
O8 1.311 -1.023 1.015 -126.3 -142.7 -177.7
C9 0.498 -2.119 1.233 85.8 42.0 -31.9
F10 -0.763 -1.776 0.907 33.5 -90.5 -23.8
F11 0.908 -3.239 0.532 -99.6 169.2 72.5
F12 0.522 -2.413 2.506 8.1 -11.9 11.3
H13 -3.156 1.559 -0.727 38.2 -42.9 35.5
H14 -2.239 2.681 0.223 50.8 -78.4 20.8
H15 -2.493 0.979 0.853 -20.7 24.0 23.6
H16 1.404 1.239 -1.437 -28.2 32.3 -48.6
H17 2.009 1.341 0.248 -42.7 -78.0 -81.3
H18 0.615 -1.069 -0.964 -544.9 -343.7 -380.4

COC[C@@H]1CCC=C[C@H]1CO

Energy above the relaxed shape: 24.9 kJ/mol

atom x y z Fx Fy Fz
C1 -0.882 -2.780 2.066 -2.2 -1.0 -1.4
O2 -0.940 -1.798 1.051 1.4 -0.4 0.0
C3 0.340 -1.238 0.795 -0.8 -0.5 2.1
C4 0.267 -0.212 -0.324 -27.8 0.3 6.3
C5 1.659 -0.053 -0.942 -0.9 3.1 3.9
C6 1.613 0.780 -2.213 -0.3 0.8 -6.3
C7 0.799 2.022 -2.014 -1.8 2.0 1.0
C8 -0.009 2.194 -0.968 15.6 -0.7 -3.5
C9 -0.264 1.166 0.105 -44.9 69.7 7.7
C10 -1.783 1.280 0.451 152.4 -579.9 -48.5
O11 -2.082 0.592 1.679 -20.0 91.9 -7.4
H12 -0.534 -2.349 3.008 0.7 0.4 1.4
H13 -1.887 -3.170 2.196 0.9 0.4 0.5
H14 -0.212 -3.594 1.778 1.0 -0.1 -0.1
H15 0.735 -0.781 1.713 -0.9 -0.4 -1.3
H16 1.018 -2.049 0.506 -0.2 -0.2 -0.3
H17 -0.403 -0.616 -1.092 0.4 -1.5 -1.0
H18 2.087 -1.034 -1.155 -2.1 0.9 0.9
H19 2.315 0.433 -0.214 0.3 0.2 0.1
H20 1.190 0.190 -3.032 1.3 1.4 2.1
H21 2.624 1.050 -2.525 -1.0 -0.9 0.7
H22 0.889 2.811 -2.751 -0.3 0.0 -2.1
H23 -0.549 3.129 -0.870 1.8 1.3 -1.6
H24 0.265 1.472 1.017 2.7 -1.1 -0.7
H25 -2.070 2.237 0.532 -99.9 325.5 41.0
H26 -2.324 0.750 -0.378 15.6 73.8 43.2
H27 -1.886 -0.349 1.581 9.0 14.5 -36.7